Calculated forces (eV/Å, ±0.009) and positions (Å), a distorted molecule. Atoms in the order of the SMILES, hydrogens last

## O=C(CBr)/N=C\c1ccco1

Energy above the relaxed shape: 5.857 eV

Forces:
O1 -5.615 -1.368 -2.035
C2 6.073 6.521 2.544
C3 2.088 -4.146 2.112
Br4 -0.303 0.824 -2.734
N5 0.369 -3.094 -2.781
C6 -0.193 2.069 2.625
C7 -1.613 1.339 3.347
C8 4.288 2.676 3.172
C9 -2.738 0.328 1.200
C10 1.082 15.395 16.947
O11 0.527 -2.091 -3.779
H12 -3.277 -0.183 1.486
H13 1.796 0.603 -0.634
H14 -0.051 -0.606 -0.907
H15 -2.043 -2.153 -2.927
H16 3.831 1.091 -1.194
H17 -4.220 -17.206 -16.442

Positions:
O1 0.885 0.614 2.311
C2 -0.346 0.616 1.822
C3 -0.842 2.272 1.608
Br4 -1.251 2.744 -0.067
N5 -1.278 -0.270 1.584
C6 -1.149 -1.021 0.480
C7 -0.104 -0.974 -0.559
C8 1.088 -0.377 -0.686
C9 1.679 -0.918 -1.876
C10 0.757 -1.667 -2.451
O11 -0.394 -1.705 -1.560
H12 -1.637 2.448 2.208
H13 -0.158 2.824 2.198
H14 -1.981 -1.694 0.440
H15 1.685 0.307 0.196
H16 2.508 -0.782 -2.403
H17 0.568 -2.257 -2.954